Calculated reaction energies (gas phase, 298.15 K, from a machine-learned potential, ±0.04 eV)

reaction	type	reaction enthalpy (eV)	Gibbs energy of reaction (eV)
CC(=O)Oc1ccc2c(C(F)(F)F)c[nH]c2c1Cl + hydrogen chloride, Cl → CC(=O)Oc1ccc2c(C(F)(F)F)c[nH]c2c1 + chlorine, ClCl	reverse of the chlorination of the aromatic ring	1.251	1.224